Proton affinities of NNc1ccnc(C(=O)O)c1, computed (isolated molecules, 298.15 K, machine-learned potential, ±0.5 kcal/mol)

| ion formed | atom | proton affinity (kcal/mol) |
| --- | --- | --- |
| NNc1cc[nH+]c(C(=O)O)c1 | N | 232.2 |
| NNc1ccnc(C(O)=[OH+])c1 | O | 209.7 |
| N[NH2+]c1ccnc(C(=O)O)c1 | N | 195.1 |
| [NH3+]Nc1ccnc(C(=O)O)c1 | N | 195.1 |